## Calculated tautomers (isolated molecules, 298.15 K, from a machine-learned potential, ±0.4 kcal/mol)

{"tautomer_a": "NC(=O)C=CCCl", "tautomer_b": "N=C(O)C=CCCl", "delta_h_a_to_b_kcal_per_mol": 11.1, "delta_g_a_to_b_kcal_per_mol": 12.2, "b_at_equilibrium": "<1"}
{"tautomer_a": "NC(=O)C=CCF", "tautomer_b": "N=C(O)C=CCF", "delta_h_a_to_b_kcal_per_mol": 11.1, "delta_g_a_to_b_kcal_per_mol": 12.1, "b_at_equilibrium": "<1"}
{"tautomer_a": "NC(=O)C=C[N+](=O)[O-]", "tautomer_b": "N=C(O)C=C[N+](=O)[O-]", "delta_h_a_to_b_kcal_per_mol": 10.7, "delta_g_a_to_b_kcal_per_mol": 11.4, "b_at_equilibrium": "<1"}
{"tautomer_a": "NC(=O)C=C[N+](=O)[O-]", "tautomer_b": "NC(=O)C=C=[N+]([O-])O", "delta_h_a_to_b_kcal_per_mol": 37.8, "delta_g_a_to_b_kcal_per_mol": 37.2, "b_at_equilibrium": "<1"}
{"tautomer_a": "NC(=O)C=C[N+](=O)[O-]", "tautomer_b": "N=C(O)C=C=[N+]([O-])O", "delta_h_a_to_b_kcal_per_mol": 48.7, "delta_g_a_to_b_kcal_per_mol": 48.7, "b_at_equilibrium": "<1"}